Deprotonation enthalpy by substituent (computed, gas phase, 298.15 K, from a machine-learned potential, ±0.5 kcal/mol)

{"substituent": "carboxy", "molecule": "NC(=O)CCCC(=O)O", "product": "NC(=O)CC[CH-]C(=O)O", "deprotonation_enthalpy_kcal_per_mol": 353.3}
{"substituent": "nitro", "molecule": "NC(=O)CCC[N+](=O)[O-]", "product": "NC(=O)CC[CH-][N+](=O)[O-]", "deprotonation_enthalpy_kcal_per_mol": 341.7}
{"substituent": "cyano", "molecule": "N#CCCCC(N)=O", "product": "N#C[CH-]CCC(N)=O", "deprotonation_enthalpy_kcal_per_mol": 364.6}
{"substituent": "acetyl", "molecule": "CC(=O)CCCC(N)=O", "product": "CC(=O)[CH-]CCC(N)=O", "deprotonation_enthalpy_kcal_per_mol": 349.1}
{"substituent": "formyl", "molecule": "NC(=O)CCCC=O", "product": "NC(=O)CC[CH-]C=O", "deprotonation_enthalpy_kcal_per_mol": 346.0}
{"substituent": "methylsulfonyl", "molecule": "CS(=O)(=O)CCCC(N)=O", "product": "CS(=O)(=O)[CH-]CCC(N)=O", "deprotonation_enthalpy_kcal_per_mol": 359.5}